Computed bond lengths and angles of CC[C@H]1CO[C@](Cl)(SC(=O)N[C@@H]2CCC[C@@H](C(F)(F)F)C2)O1 (isolated molecules, atoms numbered as in the SMILES, hydrogens last)

bond: length (Å)
- C1-C2: 1.521
- C2-C3: 1.509
- C3-C4: 1.517
- C4-O5: 1.430
- O5-C6: 1.367
- C6-Cl7: 1.840
- C6-S8: 1.813
- S8-C9: 1.803
- C9=O10: 1.210
- C9-N11: 1.354
- N11-C12: 1.455
- C12-C13: 1.520
- C13-C14: 1.524
- C14-C15: 1.527
- C15-C16: 1.532
- C16-C17: 1.513
- C17-F18: 1.338
- C17-F19: 1.342
- C17-F20: 1.341
- C16-C21: 1.531
- C6-O22: 1.366
- O22-C3: 1.445
- C21-C12: 1.530
- C1-H23: 1.088
- C1-H24: 1.088
- C1-H25: 1.090
- C2-H26: 1.093
- C2-H27: 1.092
- C3-H28: 1.090
- C4-H29: 1.085
- C4-H30: 1.093
- N11-H31: 1.006
- C12-H32: 1.089
- C13-H33: 1.090
- C13-H34: 1.096
- C14-H35: 1.090
- C14-H36: 1.090
- C15-H37: 1.089
- C15-H38: 1.093
- C16-H39: 1.092
- C21-H40: 1.093
- C21-H41: 1.089

angle: value (degrees)
- C1-C2-C3: 112.4
- C2-C3-C4: 115.1
- C2-C3-O22: 109.7
- C4-C3-O22: 101.8
- C3-C4-O5: 102.9
- C4-O5-C6: 106.2
- O5-C6-Cl7: 110.1
- O5-C6-S8: 111.4
- O5-C6-O22: 110.0
- Cl7-C6-S8: 102.6
- Cl7-C6-O22: 108.3
- S8-C6-O22: 114.3
- C6-S8-C9: 98.7
- S8-C9-O10: 124.8